Enthalpies of homolysis (calculated, gas phase, 298.15 K, some bonds left out, from a machine-learned potential, ±0.5 kcal/mol)

**O=[N+]([O-])C1CCCC(c2ccccc2)O1**

bond	radicals formed	enthalpy of homolysis (kcal/mol)
C-N	O=[N+][O-] + [CH]1CCCC(c2ccccc2)O1	60.1
C-H	O=[N+]([O-])C1CCC[C](c2ccccc2)O1 + hydrogen atom, [H]	87.8
C-H	O=[N+]([O-])C1C[CH]CC(c2ccccc2)O1 + hydrogen atom, [H]	99.7
C-H	O=[N+]([O-])C1CC[CH]C(c2ccccc2)O1 + hydrogen atom, [H]	100.9
C-C	O=[N+]([O-])C1CCC[CH]O1 + phenyl radical, [c]1ccccc1	101.7
C-H	O=[N+]([O-])C1CCCC(c2c[c]ccc2)O1 + hydrogen atom, [H]	112.6
C-H	O=[N+]([O-])C1CCCC(c2[c]cccc2)O1 + hydrogen atom, [H]	112.9
C-H	O=[N+]([O-])C1CCCC(c2cc[c]cc2)O1 + hydrogen atom, [H]	113.0

**O=[N+]([O-])C1CCCCO1**

bond	radicals formed	enthalpy of homolysis (kcal/mol)
C-N	O=[N+][O-] + [CH]1CCCCO1	60.2
C-H	O=[N+]([O-])C1CCC[CH]O1 + hydrogen atom, [H]	97.7
C-H	O=[N+]([O-])C1C[CH]CCO1 + hydrogen atom, [H]	99.8
C-H	O=[N+]([O-])C1CC[CH]CO1 + hydrogen atom, [H]	100.4

**OC1CCCC(C(F)(F)F)O1**

bond	radicals formed	enthalpy of homolysis (kcal/mol)
C-H	O[C]1CCCC(C(F)(F)F)O1 + hydrogen atom, [H]	95.4
C-H	OC1CCC[C](C(F)(F)F)O1 + hydrogen atom, [H]	96.5
C-C	OC1CCC[CH]O1 + F[C](F)F	97.0
C-H	OC1C[CH]CC(C(F)(F)F)O1 + hydrogen atom, [H]	99.9
C-O	hydroxyl radical, [OH] + FC(F)(F)C1CCC[CH]O1	100.7
C-H	OC1CC[CH]C(C(F)(F)F)O1 + hydrogen atom, [H]	101.2
C-H	OC1[CH]CCC(C(F)(F)F)O1 + hydrogen atom, [H]	101.5
O-H	[O]C1CCCC(C(F)(F)F)O1 + hydrogen atom, [H]	106.7
C-F	OC1CCCC([C](F)F)O1 + fluorine atom, [F]	127.8